Calculated positions (Å), a relaxed molecule. Atoms in no particular order

atom  x (Å)   y (Å)   z (Å)
C1    -0.128  1.678   -0.257
C2    -1.883  0.372   -1.982
H3    1.362   -0.757  3.214
C4    1.239   -1.573  2.499
O5    -0.192  -0.214  1.210
O6    2.388   -2.371  2.454
C7    -0.562  2.305   -1.419
N8    1.678   -1.214  0.164
H9    2.696   -2.336  1.538
C10   0.934   -0.978  1.155
H11   -0.215  3.302   -1.650
H12   -1.772  2.146   -3.184
H13   -1.791  -1.261  -0.568
C14   -1.438  1.654   -2.282
H15   0.549   2.166   0.430
H16   0.372   -2.158  2.816
C17   -0.586  0.400   0.027
H18   1.371   -0.761  -0.692
C19   -1.456  -0.265  -0.822
H20   -2.565  -0.135  -2.650

Bonds of each atom but hydrogen, with their lengths:
C1: C7 1.390, H15 1.081, C17 1.387
C2: C14 1.390, C19 1.391, H20 1.081
C4: H3 1.092, O6 1.400, C10 1.501, H16 1.093
O5: C10 1.362, C17 1.390
O6: C4 1.400, H9 0.967
C7: C1 1.390, H11 1.081, C14 1.391
N8: C10 1.261, H18 1.016
C10: C4 1.501, O5 1.362, N8 1.261
C14: C2 1.390, C7 1.391, H12 1.080
C17: C1 1.387, O5 1.390, C19 1.386
C19: C2 1.391, H13 1.081, C17 1.386

Double bond: N8=C10
Aromatic bonds: C1:C7, C1:C17, C2:C14, C2:C19, C7:C14, C17:C19

SMILES: N=C(CO)Oc1ccccc1

Atoms in the order of the SMILES: N8, C10, C4, O6, O5, C17, C19, C2, C14, C7, C1